**Computed acidities of C=CN(C)C[N+](=O)[O-] (gas phase, 298.15 K, machine-learned potential, ±1.9 kJ/mol)**

ion formed: atom | deprotonation enthalpy (kJ/mol)
C=CN(C)[CH-][N+](=O)[O-]: C | 1473